Bonds broken and formed (calculated, gas phase, 298.15 K, bond dissociation enthalpies in kcal/mol, ±0.6 kcal/mol)

O=C(O)c1cc([N+](=O)[O-])ccn1 + CCl → CC(=O)O + O=[N+]([O-])c1ccnc(Cl)c1; broken C-C in O=C(O)c1cc([N+](=O)[O-])ccn1 101.3, C-Cl in CCl 83.6; formed C-C in CC(=O)O 93.8, C-Cl in O=[N+]([O-])c1ccnc(Cl)c1 92.5; ΔH 184.9 - 186.3 = -1.4 kcal/mol

O=C(O)c1ccnc(C2CC2)c1 + N → Nc1cc(C(=O)O)cc(C2CC2)n1 + [H][H]; broken C-H in O=C(O)c1ccnc(C2CC2)c1 107.6, N-H in N 107.2; formed C-N in Nc1cc(C(=O)O)cc(C2CC2)n1 104.0, H-H in [H][H] 104.1; ΔH 214.8 - 208.1 = 6.7 kcal/mol

O=C(O)c1ccnc(CO)c1 + C → CC(=O)O + OCc1ccccn1; broken C-C in O=C(O)c1ccnc(CO)c1 104.6, C-H in C 104.7; formed C-C in CC(=O)O 93.8, C-H in OCc1ccccn1 112.3; ΔH 209.3 - 206.1 = 3.2 kcal/mol

O=C(O)c1ccnc(Cl)c1 + C → Cc1cnc(Cl)cc1C(=O)O + [H][H]; broken C-H in O=C(O)c1ccnc(Cl)c1 115.6, C-H in C 104.7; formed C-C in Cc1cnc(Cl)cc1C(=O)O 105.5, H-H in [H][H] 104.1; ΔH 220.3 - 209.6 = 10.7 kcal/mol